# Conformers of FC/N=C\C=C\S, calculated (isolated molecules, atoms numbered as in the SMILES, hydrogens last, ±0.4 kJ/mol)

conformer: shape | relative energy (kJ/mol)
- 1: F1-C2-N3-C4 180°; N3-C4-C5-C6 180°; C5-C6-S7-H13 1° | 0.00
- 2: F1-C2-N3-C4 -180°; N3-C4-C5-C6 180°; C5-C6-S7-H13 -180° | 0.97
- 3: F1-C2-N3-C4 160°; N3-C4-C5-C6 26°; C5-C6-S7-H13 2° | 13.51